## Calculated tautomeric equilibria (gas phase, 298.15 K, ±0.5 kcal/mol)

tautomer A: tautomer B, ΔH (A to B) (kcal/mol), ΔG (A to B) (kcal/mol), B at equilibrium (%)
- NC(=O)N1CCC(Br)C1: N=C(O)N1CCC(Br)C1, 15.0, 15.2, <1
- NC(=O)N1CCC(C(=O)O)C1: NC(=O)N1CCC(=C(O)O)C1, 25.5, 24.6, <1
- NC(=O)N1CCC(C(=O)O)C1: N=C(O)N1CCC(C(=O)O)C1, 15.2, 15.1, <1
- NC(=O)N1CCC(C(=O)O)C1: N=C(O)N1CCC(=C(O)O)C1, 40.3, 39.6, <1
- NC(=O)N1CCC(C2CC2)C1: N=C(O)N1CCC(C2CC2)C1, 14.8, 14.7, <1
- NC(=O)N1CCC(CO)C1: N=C(O)N1CCC(CO)C1, 14.9, 14.5, <1
- NC(=O)N1CCC(Cl)C1: N=C(O)N1CCC(Cl)C1, 15.0, 15.1, <1
- NC(=O)N1CCC(N)C1: N=C(O)N1CCC(N)C1, 15.2, 15.2, <1